Calculated positions (Å), relaxed molecules. Atoms in the order of the SMILES, hydrogens last

21
C6H10F2O3
O 1.15 0.40 1.40
C 0.57 1.05 0.30
C 0.68 2.53 0.61
F -0.09 2.86 1.67
F 0.21 3.26 -0.45
C -0.89 0.62 0.05
O -1.31 1.01 -1.25
C -1.05 -0.90 0.12
C -0.13 -1.63 -0.81
C 0.41 -2.94 -0.46
O 1.24 -1.77 -0.35
H 1.40 -0.48 1.09
H 1.13 0.87 -0.62
H 1.70 2.83 0.81
H -1.52 1.06 0.82
H -1.21 1.96 -1.32
H -2.08 -1.13 -0.15
H -0.88 -1.24 1.14
H -0.19 -1.37 -1.86
H 0.71 -3.62 -1.24
H 0.13 -3.39 0.48

Bonds of each atom but hydrogen, with their lengths:
O1: C2 1.40, H12 0.97
C2: O1 1.40, C3 1.52, C6 1.54, H13 1.09
C3: C2 1.52, F4 1.35, F5 1.37, H14 1.08
F4: C3 1.35
F5: C3 1.37
C6: C2 1.54, O7 1.42, C8 1.53, H15 1.09
O7: C6 1.42, H16 0.96
C8: C6 1.53, C9 1.50, H17 1.09, H18 1.09
C9: C8 1.50, C10 1.46, O11 1.45, H19 1.08
C10: C9 1.46, O11 1.44, H20 1.08, H21 1.08
O11: C9 1.45, C10 1.44

SMILES: O[C@H](C(F)F)[C@@H](O)C[C@@H]1CO1

---

20
C7H9N3O
C -1.59 -1.67 -0.64
N -1.69 -0.67 0.41
C -0.57 -0.32 1.25
C 0.55 0.32 0.48
C 0.30 1.26 -0.52
C 1.38 1.84 -1.18
N 2.66 1.55 -0.92
C 2.89 0.65 0.03
C 1.88 0.01 0.75
N -2.79 0.05 0.54
O -3.68 -0.25 -0.25
H -2.34 -2.45 -0.48
H -0.59 -2.10 -0.60
H -1.77 -1.22 -1.61
H -0.97 0.38 1.99
H -0.21 -1.20 1.77
H -0.71 1.54 -0.78
H 1.20 2.57 -1.96
H 3.92 0.42 0.23
H 2.14 -0.71 1.51

Bonds of each atom but hydrogen, with their lengths:
C1: N2 1.45, H12 1.09, H13 1.09, H14 1.08
N2: C1 1.45, C3 1.44, N10 1.32
C3: N2 1.44, C4 1.50, H15 1.09, H16 1.08
C4: C3 1.50, C5 1.40, C9 1.39
C5: C4 1.40, C6 1.39, H17 1.08
C6: C5 1.39, N7 1.34, H18 1.08
N7: C6 1.34, C8 1.33
C8: N7 1.33, C9 1.40, H19 1.07
C9: C4 1.39, C8 1.40, H20 1.08
N10: N2 1.32, O11 1.23
O11: N10 1.23

Double bond: N10=O11
Aromatic bonds: C4:C5, C4:C9, C5:C6, C6:N7, N7:C8, C8:C9

SMILES: CN(Cc1ccncc1)N=O